**Conformers, computed (gas phase, atoms numbered as in the SMILES, hydrogens last, ±0.004 eV)**

NCCOC[N+](=O)[O-]

{"conformer": "1", "shape": "H9-N1-C2-C3 -178°; N1-C2-C3-O4 -64°; C2-C3-O4-C5 170°; C3-O4-C5-N6 78°; O4-C5-N6-O7 -180°", "relative_energy_ev": 0.000}
{"conformer": "2", "shape": "H9-N1-C2-C3 63°; N1-C2-C3-O4 63°; C2-C3-O4-C5 -172°; C3-O4-C5-N6 79°; O4-C5-N6-O7 3°", "relative_energy_ev": 0.008}
{"conformer": "3", "shape": "H9-N1-C2-C3 175°; N1-C2-C3-O4 -69°; C2-C3-O4-C5 180°; C3-O4-C5-N6 -80°; O4-C5-N6-O7 -5°", "relative_energy_ev": 0.033}
{"conformer": "4", "shape": "H9-N1-C2-C3 -154°; N1-C2-C3-O4 74°; C2-C3-O4-C5 -71°; C3-O4-C5-N6 94°; O4-C5-N6-O7 6°", "relative_energy_ev": 0.036}
{"conformer": "5", "shape": "H9-N1-C2-C3 61°; N1-C2-C3-O4 -59°; C2-C3-O4-C5 -80°; C3-O4-C5-N6 93°; O4-C5-N6-O7 -171°; hydrogen bond N1-H···O8 2.29 Å", "relative_energy_ev": 0.067}

NCCOC[SiH3]

{"conformer": "1", "shape": "H7-N1-C2-C3 60°; N1-C2-C3-O4 -65°; C2-C3-O4-C5 176°; C3-O4-C5-Si6 179°", "relative_energy_ev": 0.000}
{"conformer": "2", "shape": "H7-N1-C2-C3 54°; N1-C2-C3-O4 -61°; C2-C3-O4-C5 178°; C3-O4-C5-Si6 -178°", "relative_energy_ev": 0.012}
{"conformer": "3", "shape": "H7-N1-C2-C3 50°; N1-C2-C3-O4 -58°; C2-C3-O4-C5 -76°; C3-O4-C5-Si6 -177°", "relative_energy_ev": 0.060}
{"conformer": "4", "shape": "H7-N1-C2-C3 -59°; N1-C2-C3-O4 -180°; C2-C3-O4-C5 -180°; C3-O4-C5-Si6 -180°", "relative_energy_ev": 0.063}
{"conformer": "5", "shape": "H7-N1-C2-C3 -170°; N1-C2-C3-O4 -178°; C2-C3-O4-C5 180°; C3-O4-C5-Si6 -180°", "relative_energy_ev": 0.066}

NCCOCc1ccc(N)cc1

{"conformer": "1", "shape": "H13-N1-C2-C3 176°; N1-C2-C3-O4 -64°; C2-C3-O4-C5 173°; C3-O4-C5-C6 66°; O4-C5-C6-C7 55°", "relative_energy_ev": 0.000}
{"conformer": "2", "shape": "H13-N1-C2-C3 54°; N1-C2-C3-O4 -63°; C2-C3-O4-C5 172°; C3-O4-C5-C6 -70°; O4-C5-C6-C7 127°", "relative_energy_ev": 0.006}
{"conformer": "3", "shape": "H13-N1-C2-C3 -53°; N1-C2-C3-O4 60°; C2-C3-O4-C5 -176°; C3-O4-C5-C6 -67°; O4-C5-C6-C7 123°", "relative_energy_ev": 0.008}
{"conformer": "4", "shape": "H13-N1-C2-C3 178°; N1-C2-C3-O4 -63°; C2-C3-O4-C5 178°; C3-O4-C5-C6 -67°; O4-C5-C6-C7 138°", "relative_energy_ev": 0.015}
{"conformer": "5", "shape": "H13-N1-C2-C3 176°; N1-C2-C3-O4 -62°; C2-C3-O4-C5 175°; C3-O4-C5-C6 -174°; O4-C5-C6-C7 69°", "relative_energy_ev": 0.027}

NCCOCc1ccc([N+](=O)[O-])cc1

{"conformer": "1", "shape": "H15-N1-C2-C3 62°; N1-C2-C3-O4 -64°; C2-C3-O4-C5 175°; C3-O4-C5-C6 71°; O4-C5-C6-C7 37°", "relative_energy_ev": 0.000}
{"conformer": "2", "shape": "H15-N1-C2-C3 64°; N1-C2-C3-O4 61°; C2-C3-O4-C5 -178°; C3-O4-C5-C6 -71°; O4-C5-C6-C7 136°", "relative_energy_ev": 0.017}
{"conformer": "3", "shape": "H15-N1-C2-C3 180°; N1-C2-C3-O4 63°; C2-C3-O4-C5 -178°; C3-O4-C5-C6 172°; O4-C5-C6-C7 124°", "relative_energy_ev": 0.023}
{"conformer": "4", "shape": "H15-N1-C2-C3 59°; N1-C2-C3-O4 180°; C2-C3-O4-C5 179°; C3-O4-C5-C6 71°; O4-C5-C6-C7 40°", "relative_energy_ev": 0.063}

NCOCB(O)O

{"conformer": "1", "shape": "H8-N1-C2-O3 61°; N1-C2-O3-C4 -179°; C2-O3-C4-B5 -178°; O3-C4-B5-O6 180°; C4-B5-O6-H14 180°; hydrogen bond O7-H···O3 2.15 Å", "relative_energy_ev": 0.000}
{"conformer": "2", "shape": "H8-N1-C2-O3 55°; N1-C2-O3-C4 70°; C2-O3-C4-B5 176°; O3-C4-B5-O6 -2°; C4-B5-O6-H14 0°; hydrogen bond O6-H···O3 2.14 Å", "relative_energy_ev": 0.005}
{"conformer": "3", "shape": "H8-N1-C2-O3 -152°; N1-C2-O3-C4 67°; C2-O3-C4-B5 -177°; O3-C4-B5-O6 -176°; C4-B5-O6-H14 -180°; hydrogen bond O7-H···O3 2.15 Å", "relative_energy_ev": 0.084}
{"conformer": "4", "shape": "H8-N1-C2-O3 -62°; N1-C2-O3-C4 179°; C2-O3-C4-B5 -87°; O3-C4-B5-O6 -13°; C4-B5-O6-H14 -1°; hydrogen bond O6-H···O3 2.23 Å", "relative_energy_ev": 0.109}
{"conformer": "5", "shape": "H8-N1-C2-O3 -67°; N1-C2-O3-C4 71°; C2-O3-C4-B5 175°; O3-C4-B5-O6 180°; C4-B5-O6-H14 0°; hydrogen bond O7-H···O3 2.14 Å", "relative_energy_ev": 0.121}

NCOCC=O

{"conformer": "1", "shape": "H7-N1-C2-O3 61°; N1-C2-O3-C4 179°; C2-O3-C4-C5 -177°; O3-C4-C5-O6 -178°", "relative_energy_ev": 0.000}
{"conformer": "2", "shape": "H7-N1-C2-O3 57°; N1-C2-O3-C4 -114°; C2-O3-C4-C5 68°; O3-C4-C5-O6 -6°; hydrogen bond N1-H···O6 2.28 Å", "relative_energy_ev": 0.005}
{"conformer": "3", "shape": "H7-N1-C2-O3 68°; N1-C2-O3-C4 -70°; C2-O3-C4-C5 -174°; O3-C4-C5-O6 -178°", "relative_energy_ev": 0.011}
{"conformer": "4", "shape": "H7-N1-C2-O3 63°; N1-C2-O3-C4 177°; C2-O3-C4-C5 75°; O3-C4-C5-O6 -4°", "relative_energy_ev": 0.012}
{"conformer": "5", "shape": "H7-N1-C2-O3 60°; N1-C2-O3-C4 180°; C2-O3-C4-C5 75°; O3-C4-C5-O6 -159°", "relative_energy_ev": 0.023}